**Tautomeric equilibria, computed (isolated molecules, 298.15 K, machine-learned potential, ±0.6 kcal/mol)**

tautomer A: tautomer B; ΔH (A to B) (kcal/mol); ΔG (A to B) (kcal/mol); B at equilibrium (%)
C=C(O)Cc1cc(N(C)C)n[nH]1: CC(=O)Cc1cc(N(C)C)n[nH]1; -11.7; -12.3; >99
C=C(O)CC1=NN=C(N(C)C)C1: CC(=O)Cc1cc(N(C)C)n[nH]1; -22.9; -23.3; >99
C=C(O)C=C1C=C(N(C)C)NN1: CC(=O)Cc1cc(N(C)C)n[nH]1; -36.1; -36.8; >99
CC(O)=Cc1cc(N(C)C)n[nH]1: CC(=O)Cc1cc(N(C)C)n[nH]1; -6.2; -6.5; >99
C=C(O)CC1=NN=C(Oc2ccccc2)C1: CC(=O)Cc1cc(Oc2ccccc2)[nH]n1; -24.1; -25.0; >99
CC(=O)CC1=NN=C(Oc2ccccc2)C1: CC(=O)Cc1cc(Oc2ccccc2)[nH]n1; -13.3; -13.2; >99
C=C(O)Cc1cc(Oc2ccccc2)[nH]n1: CC(=O)Cc1cc(Oc2ccccc2)[nH]n1; -10.1; -11.1; >99
CC(O)=Cc1cc(Oc2ccccc2)n[nH]1: CC(=O)Cc1cc(Oc2ccccc2)[nH]n1; -4.8; -5.4; >99
CC(=O)C=C1CC([Si](C)(C)C)=NN1: CC(=O)Cc1cc([Si](C)(C)C)[nH]n1; -14.0; -14.1; >99
CC(O)=CC1=NN=C([Si](C)(C)C)C1: CC(=O)Cc1cc([Si](C)(C)C)[nH]n1; -17.5; -18.6; >99
C=C(O)Cc1cc([Si](C)(C)C)[nH]n1: CC(=O)Cc1cc([Si](C)(C)C)[nH]n1; -10.0; -11.2; >99
C=C(O)C=C1CC([Si](C)(C)C)=NN1: CC(=O)Cc1cc([Si](C)(C)C)[nH]n1; -31.9; -32.3; >99
CC(=O)N=C1CC(c2ccccc2)=NN1: CC(=O)Nc1cc(-c2ccccc2)n[nH]1; -13.5; -13.7; >99
C=C(O)Nc1cc(-c2ccccc2)[nH]n1: CC(=O)Nc1cc(-c2ccccc2)n[nH]1; -24.1; -24.3; >99
C=C(O)NC1=NN=C(c2ccccc2)C1: CC(=O)Nc1cc(-c2ccccc2)n[nH]1; -35.1; -35.6; >99
CC(=O)NC1=NN=C(c2ccccc2)C1: CC(=O)Nc1cc(-c2ccccc2)n[nH]1; -14.0; -13.6; >99